## Bond dissociation enthalpies (calculated, isolated molecules, 298.15 K, some bonds left out, ±0.02 eV)

### CP(C)CC(=O)NO

bond	radicals formed	bond dissociation enthalpy (eV)
C-H	[CH2]P(C)CC(=O)NO + [H]	4.254
C-H	CP(C)[CH]C(=O)NO + [H]	3.932
N-H	CP(C)CC(=O)[N]O + [H]	3.653
C-N	CP(C)C[C]=O + [NH]O	3.383
O-H	CP(C)CC(=O)N[O] + [H]	3.360
C-P	[CH3] + C[P]CC(=O)NO	3.243
C-P	C[P]C + [CH2]C(=O)NO	3.057
N-O	CP(C)CC([NH])=O + [OH]	3.052

### CS(=O)(=O)CC(=O)NO

bond	radicals formed	bond dissociation enthalpy (eV)
C-H	[CH2]S(=O)(=O)CC(=O)NO + [H]	4.543
C-H	CS(=O)(=O)[CH]C(=O)NO + [H]	4.294
N-H	CS(=O)(=O)CC(=O)[N]O + [H]	3.845
C-N	CS(=O)(=O)C[C]=O + [NH]O	3.568
O-H	CS(=O)(=O)CC(=O)N[O] + [H]	3.545
C-S	[CH3] + O=C(C[S](=O)=O)NO	3.259
N-O	CS(=O)(=O)CC([NH])=O + [OH]	3.139
C-S	C[S](=O)=O + [CH2]C(=O)NO	2.936